Heats of reaction (calculated, isolated molecules, 298.15 K, ±4 kJ/mol)

reaction	type	ΔH (kJ/mol)	ΔG (kJ/mol)
C=Cc1ccc2nc(Cc3ccccc3)[nH]c2c1 + BrBr ⇌ BrCC(Br)c1ccc2nc(Cc3ccccc3)[nH]c2c1	addition of bromine to the C=C bond	-112.7	-61.6
C=Cc1ccc2nc(Cc3ccccc3)[nH]c2c1 + Cl ⇌ CC(Cl)c1ccc2nc(Cc3ccccc3)[nH]c2c1	addition of hydrogen chloride to the C=C bond	-59.5	-13.4
C=Cc1ccc2nc(Cc3ccccc3)[nH]c2c1 + ClCl ⇌ C=Cc1ccc2nc(Cc3cccc(Cl)c3)[nH]c2c1 + Cl	chlorination of the aromatic ring	-121.7	-118.1
C=Cc1ccc2nc(Cc3ccccc3)[nH]c2c1 + C=CC=C ⇌ C1=CCC(c2ccc3nc(Cc4ccccc4)[nH]c3c2)CC1	Diels-Alder reaction with 1,3-butadiene	-155.6	-91.9